**Reaction enthalpies from bond strengths, calculated (isolated molecules, 298.15 K, bond dissociation enthalpies in kJ/mol, ±1.9 kJ/mol)**

CS(=O)(=O)CNCS + [H][H] → S + CNCS(C)(=O)=O
Broken: S-C in CS(=O)(=O)CNCS 285.1, H-H in [H][H] 435.4
Formed: S-H in S 380.5, C-H in CNCS(C)(=O)=O 386.7
ΔH = 720.5 - 767.2 = -46.7 kJ/mol